Computed proton affinity by substituent (isolated molecules, 298.15 K, from a machine-learned potential, ±0.5 kcal/mol):

substituent: molecule, product, proton affinity (kcal/mol)
- fluoro: CC(C)c1coc(F)n1, CC(C)c1coc(F)[nH+]1, 207.3
- chloro: CC(C)c1coc(Cl)n1, CC(C)c1coc(Cl)[nH+]1, 212.1
- acetyl: CC(=O)c1nc(C(C)C)co1, CC(=O)c1[nH+]c(C(C)C)co1, 216.2
- vinyl: C=Cc1nc(C(C)C)co1, C=Cc1[nH+]c(C(C)C)co1, 221.6
- ethyl: CCc1nc(C(C)C)co1, CCc1[nH+]c(C(C)C)co1, 223.6